Conformers, computed (isolated molecules, atoms numbered as in the SMILES, hydrogens last, from a machine-learned potential, ±0.4 kJ/mol)

CNC(=O)[C@H]1C[C@]2(F)C[C@H](CN)C[C@@]2(Cl)[C@](Br)(C(C)=O)C1:

{"conformer": "1", "shape": "C1-N2-C3-O4 -4°; N2-C3-C5-C6 159°; C9-C10-C11-N12 178°; C10-C11-N12-H34 -68°; C14-C16-C18-C19 61°", "energy_above_the_lowest_kj_per_mol": 0.00}
{"conformer": "2", "shape": "C1-N2-C3-O4 -2°; N2-C3-C5-C6 159°; C9-C10-C11-N12 178°; C10-C11-N12-H34 175°; C14-C16-C18-C19 61°", "energy_above_the_lowest_kj_per_mol": 0.46}
{"conformer": "3", "shape": "C1-N2-C3-O4 9°; N2-C3-C5-C6 -3°; C9-C10-C11-N12 59°; C10-C11-N12-H34 68°; C14-C16-C18-C19 -159°; C3 on C5 axial; F8 on C7 axial; C9 on C7 equatorial; C13 on C14 equatorial; Cl15 on C14 axial; Br17 on C16 axial; C18 on C16 equatorial", "energy_above_the_lowest_kj_per_mol": 1.91}
{"conformer": "4", "shape": "C1-N2-C3-O4 -4°; N2-C3-C5-C6 158°; C9-C10-C11-N12 62°; C10-C11-N12-H34 57°; C14-C16-C18-C19 61°", "energy_above_the_lowest_kj_per_mol": 3.39}
{"conformer": "5", "shape": "C1-N2-C3-O4 -6°; N2-C3-C5-C6 155°; C9-C10-C11-N12 -67°; C10-C11-N12-H34 70°; C14-C16-C18-C19 60°", "energy_above_the_lowest_kj_per_mol": 6.80}

CNC(=O)[C@H]1C[C@]2(F)C[C@@H](CN)C[C@]2(Cl)[C@@](Br)(C(C)=O)C1:

{"conformer": "1", "shape": "C1-N2-C3-O4 1°; N2-C3-C5-C6 -117°; C9-C10-C11-N12 178°; C10-C11-N12-H34 -171°; C14-C16-C18-C19 -50°; C3 on C5 equatorial; F8 on C7 equatorial; C9 on C7 axial; C13 on C14 equatorial; Cl15 on C14 axial; Br17 on C16 axial; C18 on C16 equatorial", "energy_above_the_lowest_kj_per_mol": 0.00}
{"conformer": "2", "shape": "C1-N2-C3-O4 0°; N2-C3-C5-C6 99°; C9-C10-C11-N12 -64°; C10-C11-N12-H34 172°; C14-C16-C18-C19 149°; C3 on C5 equatorial; F8 on C7 equatorial; C9 on C7 axial; C13 on C14 equatorial; Cl15 on C14 axial; Br17 on C16 axial; C18 on C16 equatorial", "energy_above_the_lowest_kj_per_mol": 2.54}
{"conformer": "3", "shape": "C1-N2-C3-O4 1°; N2-C3-C5-C6 -119°; C9-C10-C11-N12 -180°; C10-C11-N12-H34 -64°; C14-C16-C18-C19 -51°; C3 on C5 equatorial; F8 on C7 equatorial; C9 on C7 axial; C13 on C14 equatorial; Cl15 on C14 axial; Br17 on C16 axial; C18 on C16 equatorial", "energy_above_the_lowest_kj_per_mol": 3.95}
{"conformer": "4", "shape": "C1-N2-C3-O4 3°; N2-C3-C5-C6 115°; C9-C10-C11-N12 -180°; C10-C11-N12-H34 56°; C14-C16-C18-C19 128°; C3 on C5 equatorial; F8 on C7 equatorial; C9 on C7 axial; C13 on C14 equatorial; Cl15 on C14 axial; Br17 on C16 axial; C18 on C16 equatorial", "energy_above_the_lowest_kj_per_mol": 5.59}
{"conformer": "5", "shape": "C1-N2-C3-O4 -1°; N2-C3-C5-C6 108°; C9-C10-C11-N12 178°; C10-C11-N12-H34 68°; C14-C16-C18-C19 142°; C3 on C5 equatorial; F8 on C7 equatorial; C9 on C7 axial; C13 on C14 equatorial; Cl15 on C14 axial; Br17 on C16 axial; C18 on C16 equatorial", "energy_above_the_lowest_kj_per_mol": 5.81}

CNC(=O)[C@H]1C[C@]2(OC)[C@H](CCS[C@H]2P(C)C)CSO1:

{"conformer": "1", "shape": "C1-N2-C3-O4 -1°; N2-C3-C5-C6 -126°; C6-C7-O8-C9 18°; S13-C14-P15-C16 -62°", "energy_above_the_lowest_kj_per_mol": 0.00}
{"conformer": "2", "shape": "C1-N2-C3-O4 3°; N2-C3-C5-C6 -132°; C6-C7-O8-C9 74°; S13-C14-P15-C16 20°; C6 on C7 equatorial; O8 on C7 axial; C18 on C10 equatorial; P15 on C14 equatorial", "energy_above_the_lowest_kj_per_mol": 0.00}
{"conformer": "3", "shape": "C1-N2-C3-O4 -1°; N2-C3-C5-C6 -136°; C6-C7-O8-C9 74°; S13-C14-P15-C16 19°; C6 on C7 equatorial; O8 on C7 axial; C18 on C10 equatorial; P15 on C14 equatorial", "energy_above_the_lowest_kj_per_mol": 0.22}
{"conformer": "4", "shape": "C1-N2-C3-O4 -1°; N2-C3-C5-C6 -143°; C6-C7-O8-C9 -171°; S13-C14-P15-C16 41°; C6 on C7 equatorial; O8 on C7 axial; C18 on C10 equatorial; P15 on C14 equatorial", "energy_above_the_lowest_kj_per_mol": 3.99}
{"conformer": "5", "shape": "C1-N2-C3-O4 -2°; N2-C3-C5-C6 -129°; C6-C7-O8-C9 -59°; S13-C14-P15-C16 -175°", "energy_above_the_lowest_kj_per_mol": 7.03}